## Bonds broken and formed (computed, gas phase, 298.15 K, bond dissociation enthalpies in kJ/mol, ±1.8 kJ/mol)

C=C=CCCl + chlorine, ClCl → hydrogen chloride, Cl + C=C=CC(Cl)Cl
Broken: H-C in C=C=CCCl 363, Cl-Cl in chlorine, ClCl 242
Formed: H-Cl in hydrogen chloride, Cl 431, C-Cl in C=C=CC(Cl)Cl 284
ΔH = 605 - 715 = -110 kJ/mol

C=C=CCOC + ammonia, N → COCC=C=CN + hydrogen, [H][H]
Broken: C-H in C=C=CCOC 379, N-H in ammonia, N 449
Formed: C-N in COCC=C=CN 324, H-H in hydrogen, [H][H] 435
ΔH = 828 - 759 = 69 kJ/mol

C=C=CNC(C)=O + ammonia, N → acetamide, CC(N)=O + C=C=CN
Broken: C-N in C=C=CNC(C)=O 344, N-H in ammonia, N 449
Formed: C-N in acetamide, CC(N)=O 410, N-H in C=C=CN 365
ΔH = 793 - 775 = 18 kJ/mol

C=C=COC + hydrogen fluoride, F → C=C=CF + methanol, CO
Broken: C-O in C=C=COC 317, F-H in hydrogen fluoride, F 570
Formed: C-F in C=C=CF 408, O-H in methanol, CO 438
ΔH = 887 - 846 = 41 kJ/mol